# Conformers, calculated (isolated molecules, atoms numbered as in the SMILES, hydrogens last, machine-learned potential, ±0.4 kJ/mol)

## OB(O)[C@@H]1C=CCC[C@@H]1Cc1ccccc1

| conformer | shape | relative energy (kJ/mol) |
| --- | --- | --- |
| 1 | H17-O1-B2-O3 179°; O1-B2-O3-H18 177°; O1-B2-C4-C5 -153°; C8-C9-C10-C11 -180°; C9-C10-C11-C12 -48° | 0.0 |
| 2 | H17-O1-B2-O3 -179°; O1-B2-O3-H18 7°; O1-B2-C4-C5 10°; C8-C9-C10-C11 162°; C9-C10-C11-C12 -64° | 8.0 |
| 3 | H17-O1-B2-O3 -178°; O1-B2-O3-H18 -179°; O1-B2-C4-C5 16°; C8-C9-C10-C11 60°; C9-C10-C11-C12 -108° | 11.6 |
| 4 | H17-O1-B2-O3 -179°; O1-B2-O3-H18 175°; O1-B2-C4-C5 2°; C8-C9-C10-C11 164°; C9-C10-C11-C12 112° | 18.5 |

## OB(O)[C@@H]1C=CCC[C@H]1Cc1ccccc1

| conformer | shape | relative energy (kJ/mol) |
| --- | --- | --- |
| 1 | H17-O1-B2-O3 179°; O1-B2-O3-H18 0°; O1-B2-C4-C5 31°; C8-C9-C10-C11 -66°; C9-C10-C11-C12 101° | 0.0 |
| 2 | H17-O1-B2-O3 0°; O1-B2-O3-H18 179°; O1-B2-C4-C5 -149°; C8-C9-C10-C11 62°; C9-C10-C11-C12 92° | 0.1 |
| 3 | H17-O1-B2-O3 -3°; O1-B2-O3-H18 178°; O1-B2-C4-C5 90°; C8-C9-C10-C11 -176°; C9-C10-C11-C12 78° | 3.9 |
| 4 | H17-O1-B2-O3 174°; O1-B2-O3-H18 173°; O1-B2-C4-C5 38°; C8-C9-C10-C11 -178°; C9-C10-C11-C12 73° | 7.6 |
| 5 | H17-O1-B2-O3 -2°; O1-B2-O3-H18 1°; O1-B2-C4-C5 -73°; C8-C9-C10-C11 65°; C9-C10-C11-C12 -86° | 17.0 |

## OB(O)[C@@H]1C=CCC[C@@H]1OC(F)(F)F

| conformer | shape | relative energy (kJ/mol) |
| --- | --- | --- |
| 1 | H15-O1-B2-O3 2°; O1-B2-O3-H16 -175°; O1-B2-C4-C5 -36°; C8-C9-O10-C11 104°; C9-O10-C11-F12 -57°; hydrogen bond O3-H···O10 1.96 Å | 0.0 |
| 2 | H15-O1-B2-O3 4°; O1-B2-O3-H16 -175°; O1-B2-C4-C5 -164°; C8-C9-O10-C11 96°; C9-O10-C11-F12 64° | 5.0 |
| 3 | H15-O1-B2-O3 -176°; O1-B2-O3-H16 174°; O1-B2-C4-C5 -5°; C8-C9-O10-C11 103°; C9-O10-C11-F12 -57°; hydrogen bond O3-H···O10 2.08 Å | 9.2 |